Conformers of C[S@@](=O)[C@@H](O)/C=C\C=O (calculated, gas phase, atoms numbered as in the SMILES, hydrogens last, ±0.004 eV)

| conformer | shape | ΔE (eV) |
| --- | --- | --- |
| 1 | C1-S2-C4-O5 -71°; S2-C4-O5-H14 -36°; S2-C4-C6-C7 83°; C6-C7-C8-O9 -13°; hydrogen bond O5-H···O3 1.98 Å | 0.000 |
| 2 | C1-S2-C4-O5 -70°; S2-C4-O5-H14 -38°; S2-C4-C6-C7 79°; C6-C7-C8-O9 -178°; hydrogen bond O5-H···O3 2.04 Å | 0.022 |
| 3 | C1-S2-C4-O5 62°; S2-C4-O5-H14 88°; S2-C4-C6-C7 -105°; C6-C7-C8-O9 4°; hydrogen bond O5-H···O9 1.70 Å | 0.076 |
| 4 | C1-S2-C4-O5 -162°; S2-C4-O5-H14 43°; S2-C4-C6-C7 105°; C6-C7-C8-O9 -20°; hydrogen bond O5-H···O3 2.13 Å | 0.091 |